Distorted molecules, calculated positions (Å) and forces (eV/Å, ±0.009). Atoms in the order of the SMILES, hydrogens last

# C#C[C@@H]1C[C@@H]1/C=C\Cl

Energy above the relaxed shape: 3.456 eV

atom x y z Fx Fy Fz
C1 -1.384 -2.190 -1.398 -3.995 -3.656 -8.002
C2 -0.744 -1.751 -0.558 4.191 3.789 7.773
C3 -0.115 -1.159 0.651 -2.309 0.329 -2.909
C4 -0.780 0.081 1.338 -6.517 -1.462 -1.021
C5 0.279 0.264 0.518 10.276 0.958 5.434
C6 0.504 1.098 -0.565 -4.732 -2.295 -3.790
C7 1.363 1.889 -1.075 2.989 3.782 -1.435
Cl8 2.693 2.367 -0.124 1.435 0.369 0.954
H9 -1.641 -2.584 -2.398 -0.084 0.448 1.488
H10 0.314 -1.876 1.280 1.114 -0.398 0.771
H11 -0.730 -0.052 2.360 0.062 0.619 1.846
H12 -1.768 0.394 0.873 0.945 -0.657 1.018
H13 1.321 0.476 1.479 -2.341 -0.616 -3.039
H14 -0.288 0.793 -1.285 0.166 0.763 -0.188
H15 1.457 2.576 -1.991 -1.199 -1.973 1.101

# CC(=O)O[C@@H]1C(=O)NC(=O)[C@H]1C(F)F

Energy above the relaxed shape: 0.251 eV

atom x y z Fx Fy Fz
C1 -0.790 2.237 -2.358 0.029 -0.006 -0.010
C2 -0.766 1.140 -1.343 0.090 -0.344 0.257
O3 -1.702 0.738 -0.700 -0.027 0.004 -0.006
O4 0.478 0.626 -1.211 0.710 -0.354 -0.044
C5 0.666 -0.498 -0.326 -5.629 2.115 0.960
C6 -0.404 -1.592 -0.634 0.837 -0.133 -0.046
O7 -0.665 -2.032 -1.717 -0.142 0.035 -0.026
N8 -0.894 -2.048 0.576 0.033 0.169 0.002
C9 -0.546 -1.277 1.665 0.074 -0.004 -0.163
O10 -0.882 -1.467 2.803 -0.020 0.013 0.042
C11 0.350 -0.150 1.164 0.726 -0.382 -0.338
C12 1.609 -0.084 1.991 -0.087 0.033 0.159
F13 2.338 -1.219 1.806 -0.010 -0.001 -0.006
F14 2.376 0.952 1.571 -0.008 -0.012 -0.005
H15 -1.798 2.625 -2.446 -0.001 -0.011 0.016
H16 -0.449 1.850 -3.315 -0.002 -0.002 0.006
H17 -0.106 3.027 -2.055 0.013 0.013 -0.001
H18 1.589 -0.856 -0.471 3.386 -1.154 -0.605
H19 -1.543 -2.815 0.644 -0.053 0.015 -0.023
H20 -0.197 0.783 1.287 0.039 0.000 -0.205
H21 1.412 0.025 3.055 0.041 0.005 0.036

# N=C(CCCl)c1ccc(C(F)(F)F)cc1

Energy above the relaxed shape: 6.943 eV

atom x y z Fx Fy Fz
N1 0.300 0.472 -2.783 -0.488 -1.545 2.853
C2 0.101 -0.237 -1.687 0.338 -3.975 -3.748
C3 0.024 -1.844 -1.862 12.232 5.626 -8.272
C4 0.024 -2.129 -3.426 1.243 -0.942 3.005
Cl5 -0.001 -3.885 -3.543 -0.068 -0.880 -0.475
C6 -0.095 0.044 -0.306 1.179 5.237 2.025
C7 -0.569 1.397 -0.045 0.809 0.058 4.215
C8 -0.458 1.922 1.393 -4.624 5.437 -8.579
C9 0.028 1.331 2.416 -0.023 -8.830 -2.409
C10 -0.102 1.637 3.718 -1.340 1.914 3.264
F11 -0.049 0.600 4.659 -0.901 2.720 -1.517
F12 -1.139 2.509 3.728 -1.376 -0.744 2.815
F13 0.913 2.406 3.817 4.048 2.512 3.498
C14 0.285 0.015 2.226 4.102 -4.563 -6.686
C15 0.592 -0.591 0.768 -3.421 -0.204 1.394
H16 0.354 1.411 -2.450 0.096 1.379 -0.121
H17 1.063 -2.236 -1.559 -1.914 0.301 0.301
H18 -0.705 -2.064 -1.389 -9.029 -3.949 5.683
H19 0.854 -1.768 -4.029 -0.014 0.204 0.617
H20 -0.862 -1.763 -3.756 -2.484 0.941 -1.525
H21 -1.004 2.101 -0.784 0.281 -0.893 0.527
H22 -1.012 2.930 1.551 1.298 -1.665 -0.499
H23 0.854 -0.653 2.789 0.093 -0.507 2.177
H24 0.856 -1.707 0.500 -0.036 2.370 1.456

# NC(=O)[C@@H]1O[C@@H]1OC(F)(F)F

Energy above the relaxed shape: 1.240 eV

atom x y z Fx Fy Fz
N1 1.206 -0.730 1.759 0.626 -0.367 0.459
C2 1.223 0.570 1.406 1.754 -2.108 -0.081
O3 2.190 1.302 1.454 -0.443 0.172 0.018
C4 -0.058 0.927 0.875 -0.893 9.288 4.521
O5 -1.227 0.222 0.888 -1.118 -2.287 0.042
C6 -0.691 0.709 -0.310 -0.786 -1.069 -3.285
O7 0.038 -0.202 -1.075 -0.440 -0.470 -0.624
C8 -0.679 -0.839 -2.030 0.044 -0.128 -0.054
F9 -1.163 0.010 -2.938 -0.001 0.023 0.002
F10 0.119 -1.693 -2.632 0.004 -0.023 -0.041
F11 -1.716 -1.498 -1.520 0.002 0.003 -0.006
H12 2.074 -1.171 1.999 -0.040 -0.084 0.139
H13 0.378 -1.277 1.615 0.035 -0.061 -0.005
H14 -0.314 2.116 1.328 1.037 -3.128 -1.248
H15 -1.332 1.356 -0.894 0.216 0.237 0.165